Calculated conformers (gas phase, atoms numbered as in the SMILES, hydrogens last, ±0.1 kcal/mol)

CN(C)CC[C@H](Cl)CO:

conformer: shape | relative energy (kcal/mol)
1: C1-N2-C4-C5 -159°; N2-C4-C5-C6 83°; C4-C5-C6-Cl7 73°; C5-C6-C8-O9 -51°; C6-C8-O9-H23 78°; hydrogen bond O9-H···N2 1.94 Å | 0.00
2: C1-N2-C4-C5 71°; N2-C4-C5-C6 73°; C4-C5-C6-Cl7 58°; C5-C6-C8-O9 68°; C6-C8-O9-H23 -56°; hydrogen bond O9-H···N2 1.80 Å | 1.17
3: C1-N2-C4-C5 63°; N2-C4-C5-C6 49°; C4-C5-C6-Cl7 169°; C5-C6-C8-O9 -83°; C6-C8-O9-H23 25°; hydrogen bond O9-H···N2 1.87 Å | 1.85
4: C1-N2-C4-C5 -171°; N2-C4-C5-C6 49°; C4-C5-C6-Cl7 177°; C5-C6-C8-O9 54°; C6-C8-O9-H23 62° | 1.92
5: C1-N2-C4-C5 -73°; N2-C4-C5-C6 -56°; C4-C5-C6-Cl7 -65°; C5-C6-C8-O9 58°; C6-C8-O9-H23 61° | 2.19

C[C@H](Br)CC1CC1:

1: C1-C2-C4-C5 -174°; C2-C4-C5-C6 152° | 0.00
2: C1-C2-C4-C5 -65°; C2-C4-C5-C6 -79° | 0.32
3: C1-C2-C4-C5 55°; C2-C4-C5-C6 -160° | 0.71
4: C1-C2-C4-C5 -173°; C2-C4-C5-C6 -94° | 0.80
5: C1-C2-C4-C5 -70°; C2-C4-C5-C6 64° | 4.37

18
C[C@H](Br)CC1CC1 conformer 1, 0.00 kcal/mol
C 1.39 2.09 -0.88
C 0.71 1.21 0.15
Br 1.83 1.18 1.77
C 0.47 -0.20 -0.33
C -0.33 -1.05 0.62
C -1.16 -2.17 0.08
C -1.82 -0.93 0.62
H 1.58 3.08 -0.49
H 0.74 2.17 -1.75
H 2.33 1.64 -1.19
H -0.22 1.66 0.50
H -0.08 -0.13 -1.28
H 1.43 -0.67 -0.55
H 0.14 -1.22 1.59
H -1.17 -2.32 -0.99
H -1.23 -3.08 0.67
H -2.27 -0.26 -0.10
H -2.35 -1.00 1.56

18
C[C@H](Br)CC1CC1 conformer 2, 0.32 kcal/mol
C 2.04 0.52 -0.93
C 0.69 1.16 -0.71
Br 0.91 3.11 -0.64
C -0.00 0.71 0.57
C -0.37 -0.76 0.53
C -1.59 -1.18 -0.24
C -1.59 -1.22 1.26
H 2.52 0.91 -1.83
H 1.92 -0.56 -1.05
H 2.70 0.70 -0.08
H 0.04 1.00 -1.57
H 0.64 0.92 1.42
H -0.92 1.29 0.70
H 0.46 -1.45 0.52
H -2.16 -0.39 -0.72
H -1.57 -2.11 -0.77
H -2.17 -0.47 1.79
H -1.56 -2.18 1.74

18
C[C@H](Br)CC1CC1 conformer 3, 0.71 kcal/mol
C 0.53 0.02 -2.01
C -0.54 -0.84 -1.38
Br -2.31 -0.13 -1.89
C -0.46 -0.95 0.13
C -0.46 0.36 0.87
C 0.06 0.41 2.28
C 0.84 1.06 1.17
H 0.48 1.04 -1.64
H 1.51 -0.39 -1.77
H 0.42 0.04 -3.10
H -0.55 -1.83 -1.82
H -1.28 -1.58 0.49
H 0.47 -1.48 0.37
H -1.31 1.00 0.66
H -0.44 1.04 2.99
H 0.45 -0.51 2.69
H 1.75 0.57 0.84
H 0.86 2.14 1.13

18
C[C@H](Br)CC1CC1 conformer 4, 0.80 kcal/mol
C -1.23 -1.75 1.66
C -0.07 -1.14 0.91
Br 1.15 -0.32 2.20
C -0.51 -0.13 -0.13
C 0.59 0.38 -1.03
C 1.32 1.64 -0.68
C 0.35 1.63 -1.83
H -0.89 -2.47 2.41
H -1.89 -2.27 0.96
H -1.80 -0.98 2.17
H 0.54 -1.92 0.44
H -1.00 0.71 0.37
H -1.28 -0.62 -0.74
H 1.17 -0.40 -1.51
H 1.03 2.15 0.22
H 2.38 1.69 -0.91
H -0.59 2.13 -1.70
H 0.75 1.67 -2.83

CCc1ccc2ccc(CO)nc2c1:

1: C1-C2-C3-C4 -75°; C8-C9-C10-O11 180°; C9-C10-O11-H26 0°; hydrogen bond O11-H···N12 1.98 Å | 0.00
2: C1-C2-C3-C4 -69°; C8-C9-C10-O11 179°; C9-C10-O11-H26 1°; hydrogen bond O11-H···N12 1.98 Å | 0.04

OCC[C@H]1CCCOCC1:

1: H11-O1-C2-C3 -177°; O1-C2-C3-C4 -56°; C2-C3-C4-C5 178° | 0.00
2: H11-O1-C2-C3 -62°; O1-C2-C3-C4 -55°; C2-C3-C4-C5 176° | 0.21
3: H11-O1-C2-C3 57°; O1-C2-C3-C4 -176°; C2-C3-C4-C5 173° | 0.76
4: H11-O1-C2-C3 178°; O1-C2-C3-C4 61°; C2-C3-C4-C5 70° | 0.83
5: H11-O1-C2-C3 178°; O1-C2-C3-C4 173°; C2-C3-C4-C5 67° | 1.03

CC(C)C/C=C/c1cccc(C(C)(C)C)c1:

1: C1-C2-C4-C5 172°; C2-C4-C5-C6 119°; C5-C6-C7-C8 -11°; C10-C11-C12-C13 0° | 0.00
2: C1-C2-C4-C5 174°; C2-C4-C5-C6 120°; C5-C6-C7-C8 -168°; C10-C11-C12-C13 -179° | 0.02
3: C1-C2-C4-C5 175°; C2-C4-C5-C6 120°; C5-C6-C7-C8 10°; C10-C11-C12-C13 2° | 0.04
4: C1-C2-C4-C5 65°; C2-C4-C5-C6 -113°; C5-C6-C7-C8 -160°; C10-C11-C12-C13 -180° | 0.10
5: C1-C2-C4-C5 172°; C2-C4-C5-C6 115°; C5-C6-C7-C8 -18°; C10-C11-C12-C13 179° | 0.11

NC(=O)CC#CCC=O:

1: H10-N1-C2-O3 0°; N1-C2-C4-C5 0°; C6-C7-C8-O9 1°; hydrogen bond N1-H···O9 2.23 Å | 0.00
2: H10-N1-C2-O3 -179°; N1-C2-C4-C5 2°; C6-C7-C8-O9 138° | 2.84

16
NC(=O)CC#CCC=O conformer 1, 0.00 kcal/mol
N 0.07 0.08 -2.05
C -1.26 -0.13 -2.07
O -1.93 -0.20 -3.08
C -1.95 -0.28 -0.70
C -1.05 -0.18 0.44
C -0.22 -0.07 1.30
C 0.92 0.07 2.20
C 2.21 0.29 1.44
O 2.30 0.35 0.24
H 0.53 0.18 -2.94
H 0.61 0.14 -1.20
H -2.45 -1.25 -0.72
H -2.73 0.48 -0.66
H 1.05 -0.81 2.83
H 0.79 0.92 2.88
H 3.11 0.40 2.08

16
NC(=O)CC#CCC=O conformer 2, 2.84 kcal/mol
N 1.93 -1.36 1.08
C 1.89 -1.88 -0.16
O 2.58 -2.81 -0.52
C 0.91 -1.24 -1.14
C 0.15 -0.10 -0.63
C -0.45 0.84 -0.17
C -1.25 1.95 0.35
C -2.73 1.70 0.17
O -3.55 1.95 1.01
H 1.33 -0.59 1.34
H 2.56 -1.76 1.75
H 0.23 -2.03 -1.46
H 1.49 -0.94 -2.01
H -1.06 2.14 1.40
H -1.00 2.87 -0.20
H -3.02 1.27 -0.81